Reaction thermochemistry (computed, isolated molecules, 298.15 K, ±0.03 eV)

{"reaction": "CP(C)c1ccc([N+](=O)[O-])cc1 + 3 [H][H] (hydrogen) ⇌ CP(C)c1ccc(N)cc1 + 2 O (water)", "reaction_enthalpy_ev": -4.764}
{"reaction": "CP(C)c1ccc([N+](=O)[O-])cc1 + O[N+](=O)[O-] (nitric acid) ⇌ CP(C)c1ccc([N+](=O)[O-])c([N+](=O)[O-])c1 + O (water)", "reaction_enthalpy_ev": -0.834}
{"reaction": "CP(C)c1ccc([N+](=O)[O-])cc1 + ClCl (chlorine) ⇌ CP(CCl)c1ccc([N+](=O)[O-])cc1 + Cl (hydrogen chloride)", "reaction_enthalpy_ev": -1.155}
{"reaction": "CP(C)c1ccc([N+](=O)[O-])cc1 + ClCl (chlorine) ⇌ CP(C)c1ccc([N+](=O)[O-])c(Cl)c1 + Cl (hydrogen chloride)", "reaction_enthalpy_ev": -0.962}
{"reaction": "CP(C)c1ccc([N+](=O)[O-])cc1 + ClCl (chlorine) ⇌ CP(C)c1ccc([N+](=O)[O-])cc1Cl + Cl (hydrogen chloride)", "reaction_enthalpy_ev": -1.223}
{"reaction": "CP(C)c1ccc([N+](=O)[O-])cc1 + O[N+](=O)[O-] (nitric acid) ⇌ CP(C)c1ccc([N+](=O)[O-])cc1[N+](=O)[O-] + O (water)", "reaction_enthalpy_ev": -1.112}
{"reaction": "CC(=O)NCC(=O)NCCN + ClCl (chlorine) ⇌ NCCNC(=O)CNC(=O)CCl + Cl (hydrogen chloride)", "reaction_enthalpy_ev": -1.156}
{"reaction": "CC(=O)NCC(=O)NCCN + O (water) ⇌ CC(=O)NCC(=O)O + NCCN", "reaction_enthalpy_ev": 0.352}
{"reaction": "CC(=O)NCC(=O)NCCN + ClCl (chlorine) ⇌ CC(=O)NCC(=O)NC(Cl)CN + Cl (hydrogen chloride)", "reaction_enthalpy_ev": -1.410}
{"reaction": "CC(=O)NCC(=O)NCCN + O (water) ⇌ CC(=O)O (acetic acid) + NCCNC(=O)CN", "reaction_enthalpy_ev": 0.236}
{"reaction": "CC(=O)NCC(=O)NCCN + C (methane) ⇌ CC (ethane) + NCCNC(=O)CNC=O", "reaction_enthalpy_ev": 0.394}
{"reaction": "C=Cc1cccc(-c2ccncc2)c1 + C=CC=C (1,3-butadiene) ⇌ C1=CCC(c2cccc(-c3ccncc3)c2)CC1", "reaction_enthalpy_ev": -1.636}
{"reaction": "C=Cc1cccc(-c2ccncc2)c1 + Cl (hydrogen chloride) ⇌ ClCCc1cccc(-c2ccncc2)c1", "reaction_enthalpy_ev": -0.558}
{"reaction": "C=Cc1cccc(-c2ccncc2)c1 + O (water) ⇌ OCCc1cccc(-c2ccncc2)c1", "reaction_enthalpy_ev": -0.329}
{"reaction": "C=Cc1cccc(-c2ccncc2)c1 + O (water) ⇌ CC(O)c1cccc(-c2ccncc2)c1", "reaction_enthalpy_ev": -0.431}
{"reaction": "C=Cc1cccc(-c2ccncc2)c1 + Br (hydrogen bromide) ⇌ BrCCc1cccc(-c2ccncc2)c1", "reaction_enthalpy_ev": -0.654}
{"reaction": "C=Cc1cccc(-c2ccncc2)c1 + O[N+](=O)[O-] (nitric acid) ⇌ C=Cc1cccc(-c2ccncc2)c1[N+](=O)[O-] + O (water)", "reaction_enthalpy_ev": -1.038}
{"reaction": "C=Cc1cccc(-c2ccncc2)c1 + ClCl (chlorine) ⇌ C=Cc1ccc(Cl)c(-c2ccncc2)c1 + Cl (hydrogen chloride)", "reaction_enthalpy_ev": -1.189}
{"reaction": "C=Cc1cccc(-c2ccncc2)c1 + Br (hydrogen bromide) ⇌ CC(Br)c1cccc(-c2ccncc2)c1", "reaction_enthalpy_ev": -0.715}
{"reaction": "Cc1ccc(C(C)N)cc1 + ClCl (chlorine) ⇌ Cc1ccc(C(C)(N)Cl)cc1 + Cl (hydrogen chloride)", "reaction_enthalpy_ev": -1.530}
{"reaction": "Cc1ccc(C(C)N)cc1 + C (methane) ⇌ CC (ethane) + Cc1ccc(CN)cc1", "reaction_enthalpy_ev": 0.261}
{"reaction": "Cc1ccc(C(C)N)cc1 + ClCl (chlorine) ⇌ CC(N)c1ccc(CCl)cc1 + Cl (hydrogen chloride)", "reaction_enthalpy_ev": -1.193}
{"reaction": "Cc1ccc(C(C)N)cc1 + ClCl (chlorine) ⇌ Cc1ccc(C(C)N)c(Cl)c1 + Cl (hydrogen chloride)", "reaction_enthalpy_ev": -1.294}
{"reaction": "Cc1ccc(C(C)N)cc1 + O[N+](=O)[O-] (nitric acid) ⇌ Cc1ccc(C(C)N)cc1[N+](=O)[O-] + O (water)", "reaction_enthalpy_ev": -1.279}
{"reaction": "Cc1ccc(C(C)N)cc1 + O[N+](=O)[O-] (nitric acid) ⇌ Cc1ccc(C(C)N)c([N+](=O)[O-])c1 + O (water)", "reaction_enthalpy_ev": -1.238}
{"reaction": "Cc1ccc(C(C)N)cc1 + ClCl (chlorine) ⇌ Cc1ccc(C(C)N)cc1Cl + Cl (hydrogen chloride)", "reaction_enthalpy_ev": -1.328}
{"reaction": "CC(=O)OCP + C (methane) ⇌ CC (ethane) + O=COCP", "reaction_enthalpy_ev": 0.436}
{"reaction": "CC(=O)OCP + O (water) ⇌ CC(=O)O (acetic acid) + OCP", "reaction_enthalpy_ev": 0.176}
{"reaction": "CC(=O)OCP + ClCl (chlorine) ⇌ CC(=O)OC(P)Cl + Cl (hydrogen chloride)", "reaction_enthalpy_ev": -1.198}
{"reaction": "CC(=O)OCP + ClCl (chlorine) ⇌ O=C(CCl)OCP + Cl (hydrogen chloride)", "reaction_enthalpy_ev": -0.983}
{"reaction": "NC(=O)CC(=O)OCCc1ccccc1 + ClCl (chlorine) ⇌ NC(=O)CC(=O)OCC(Cl)c1ccccc1 + Cl (hydrogen chloride)", "reaction_enthalpy_ev": -1.179}
{"reaction": "NC(=O)CC(=O)OCCc1ccccc1 + ClCl (chlorine) ⇌ NC(=O)CC(=O)OCCc1cccc(Cl)c1 + Cl (hydrogen chloride)", "reaction_enthalpy_ev": -1.211}
{"reaction": "NC(=O)CC(=O)OCCc1ccccc1 + O (water) ⇌ NC(=O)CC(=O)O + OCCc1ccccc1 ((2-hydroxyethyl)benzene)", "reaction_enthalpy_ev": 0.235}
{"reaction": "NC(=O)CC(=O)OCCc1ccccc1 + C (methane) ⇌ CCOC(=O)CC(N)=O + Cc1ccccc1 (toluene)", "reaction_enthalpy_ev": 0.167}
{"reaction": "NC(=O)CC(=O)OCCc1ccccc1 + O (water) ⇌ N (ammonia) + O=C(O)CC(=O)OCCc1ccccc1", "reaction_enthalpy_ev": 0.161}
{"reaction": "NC(=O)CC(=O)OCCc1ccccc1 + O[N+](=O)[O-] (nitric acid) ⇌ NC(=O)CC(=O)OCCc1ccc([N+](=O)[O-])cc1 + O (water)", "reaction_enthalpy_ev": -1.239}
{"reaction": "NC(=O)CC(=O)OCCc1ccccc1 + ClCl (chlorine) ⇌ NC(=O)CC(=O)OCCc1ccccc1Cl + Cl (hydrogen chloride)", "reaction_enthalpy_ev": -1.246}
{"reaction": "NC(=O)CC(=O)OCCc1ccccc1 + ClCl (chlorine) ⇌ NC(=O)CC(=O)OC(Cl)Cc1ccccc1 + Cl (hydrogen chloride)", "reaction_enthalpy_ev": -1.184}